Bond lengths and angles of CN(C)[C@@H](F)[P@](C)n1cccc1C(=O)Oc1cccc(C(N)=O)c1, computed (gas phase, atoms numbered as in the SMILES, hydrogens last):

bond,length (Å)
C1-N2,1.457
N2-C3,1.458
N2-C4,1.400
C4-F5,1.428
C4-P6,1.870
P6-C7,1.828
P6-N8,1.760
N8:C9,1.375
C9:C10,1.374
C10:C11,1.408
C11:C12,1.379
C12-C13,1.460
C13=O14,1.204
C13-O15,1.360
O15-C16,1.387
C16:C17,1.386
C17:C18,1.391
C18:C19,1.388
C19:C20,1.394
C20-C21,1.497
C21-N22,1.365
C21=O23,1.216
C20:C24,1.393
C12:N8,1.394
C24:C16,1.387

angle,value (degrees)
C1-N2-C3,111.5
C1-N2-C4,114.0
C3-N2-C4,115.0
N2-C4-F5,112.9
N2-C4-P6,113.5
F5-C4-P6,105.6
C4-P6-C7,96.9
C4-P6-N8,96.2
C7-P6-N8,100.2
P6-N8-C9,125.1
P6-N8-C12,128.0
C9-N8-C12,106.8
N8-C9-C10,110.0
C9-C10-C11,106.9